# Effects of one substituent, computed (isolated molecules, 298.15 K, machine-learned potential, ±0.5 kcal/mol)

## Addition of methanol to the carbonyl group with CO

substituent: molecule | product | reaction enthalpy (kcal/mol)
cyano: Cc1ccc(CC(=O)CC#N)cc1 | COC(O)(CC#N)Cc1ccc(C)cc1 | -11.6
methoxymethyl: COCCC(=O)Cc1ccc(C)cc1 | COCCC(O)(Cc1ccc(C)cc1)OC | -11.3
carbamoyl: Cc1ccc(CC(=O)CC(N)=O)cc1 | COC(O)(CC(N)=O)Cc1ccc(C)cc1 | -10.8
difluoromethyl: Cc1ccc(CC(=O)CC(F)F)cc1 | COC(O)(Cc1ccc(C)cc1)CC(F)F | -10.5
H: CC(=O)Cc1ccc(C)cc1 | COC(C)(O)Cc1ccc(C)cc1 | -10.2
cyclobutyl: Cc1ccc(CC(=O)CC2CCC2)cc1 | COC(O)(Cc1ccc(C)cc1)CC1CCC1 | -9.4
silyl: Cc1ccc(CC(=O)C[SiH3])cc1 | COC(O)(C[SiH3])Cc1ccc(C)cc1 | -8.1
2-hydroxyethyl: Cc1ccc(CC(=O)CCCO)cc1 | COC(O)(CCCO)Cc1ccc(C)cc1 | -6.0

## Bond dissociation enthalpy

substituent: molecule | product | bond dissociation enthalpy (kcal/mol)
ethyl: CCc1ccccc1CO | CCc1ccc[c]c1CO + [H] | 112.3
tert-butyl: CC(C)(C)c1ccccc1CO | CC(C)(C)c1ccc[c]c1CO + [H] | 112.5
aminomethyl: NCc1ccccc1CO | NCc1ccc[c]c1CO + [H] | 112.7
carbamoyl: NC(=O)c1ccccc1CO | NC(=O)c1ccc[c]c1CO + [H] | 113.0
formyl: O=Cc1ccccc1CO | O=Cc1ccc[c]c1CO + [H] | 113.1
carboxy: O=C(O)c1ccccc1CO | O=C(O)c1ccc[c]c1CO + [H] | 113.1
chloro: OCc1ccccc1Cl | OCc1[c]cccc1Cl + [H] | 113.3
trifluoromethyl: OCc1ccccc1C(F)(F)F | OCc1[c]cccc1C(F)(F)F + [H] | 113.4

## Proton affinity

substituent: molecule | product | proton affinity (kcal/mol)
nitro: N#Cc1ccc([N+](=O)[O-])nn1 | N#Cc1ccc([N+](=O)[O-])[nH+]n1 | 193.2
formyl: N#Cc1ccc(C=O)nn1 | N#Cc1ccc(C=O)[nH+]n1 | 200.6
chloro: N#Cc1ccc(Cl)nn1 | N#Cc1ccc(Cl)[nH+]n1 | 201.5
carbamoyl: N#Cc1ccc(C(N)=O)nn1 | N#Cc1ccc(C(N)=O)[nH+]n1 | 202.9
acetyl: CC(=O)c1ccc(C#N)nn1 | CC(=O)c1ccc(C#N)n[nH+]1 | 205.2
mercapto: N#Cc1ccc(S)nn1 | N#Cc1ccc(S)[nH+]n1 | 205.7
methyl: Cc1ccc(C#N)nn1 | Cc1ccc(C#N)n[nH+]1 | 211.2
isopropyl: CC(C)c1ccc(C#N)nn1 | CC(C)c1ccc(C#N)n[nH+]1 | 214.0